Proton affinities of N#CC(Cl)CO (computed, isolated molecules, 298.15 K, ±0.018 eV)

| ion formed | atom | proton affinity (eV) |
| --- | --- | --- |
| [NH+]#CC(Cl)CO | N | 7.942 |
| N#CC(Cl)C[OH2+] | O | 7.469 |